## Conformers, computed (isolated molecules, atoms numbered as in the SMILES, hydrogens last, machine-learned potential, ±0.4 kJ/mol)

### C#CCC[P@H][Si](C)(C)C

conformer,shape,energy above the lowest (kJ/mol)
1,C2-C3-C4-P5 177°; C3-C4-P5-Si6 172°; C4-P5-Si6-C7 -51°,0.0
2,C2-C3-C4-P5 -69°; C3-C4-P5-Si6 169°; C4-P5-Si6-C7 -54°,1.0
3,C2-C3-C4-P5 -180°; C3-C4-P5-Si6 -93°; C4-P5-Si6-C7 69°,2.3
4,C2-C3-C4-P5 59°; C3-C4-P5-Si6 50°; C4-P5-Si6-C7 49°,2.5
5,C2-C3-C4-P5 65°; C3-C4-P5-Si6 175°; C4-P5-Si6-C7 -169°,4.2

### C#CC[P@H]C

conformer,shape,energy above the lowest (kJ/mol)
1,C2-C3-P4-C5 50°,0.0
2,C2-C3-P4-C5 -70°,3.2
3,C2-C3-P4-C5 168°,5.2

### C#CC[P@H]C(C)(C)C

conformer,shape,energy above the lowest (kJ/mol)
1,C2-C3-P4-C5 -74°; C3-P4-C5-C6 -156°,0.0
2,C2-C3-P4-C5 170°; C3-P4-C5-C6 -51°,1.6